Binding of pairs of molecules (calculated, gas phase, best geometry found, against the relaxed molecules far apart, ±0.1 kcal/mol)

pair	interaction energy (kcal/mol)	closest contact
CC(C)(N)O with bromomethane (CBr)	-4.4	O···H 2.34 Å
OC[C@@H]1C[N@@]1[SiH3] with acetonitrile (CC#N)	-4.9	O···H 2.32 Å
CC(=O)/C=N/O with ethylene oxide (C1CO1)	-7.7	H···O 1.79 Å
C[SiH2]C(N)=O with hydrogen fluoride (F)	-12.5	O···H 1.60 Å

19
CC(C)(N)O and CBr, interaction energy -4.4 kcal/mol
C -1.117 0.821 -0.163
C 0.293 0.599 -0.685
C 0.780 1.796 -1.484
N 0.448 -0.596 -1.500
O 1.103 0.417 0.472
H -1.455 -0.061 0.380
H -1.145 1.679 0.507
H -1.799 1.001 -0.992
H 0.763 2.686 -0.858
H 0.145 1.969 -2.353
H 1.799 1.623 -1.828
H 0.033 -0.466 -2.412
H -0.017 -1.380 -1.056
H 1.939 0.069 0.149
C -0.279 -1.917 2.506
Br -1.011 -3.036 1.097
H 0.261 -1.108 2.027
H 0.372 -2.543 3.103
H -1.114 -1.551 3.089

21
OC[C@@H]1C[N@@]1[SiH3] and CC#N, interaction energy -4.9 kcal/mol
O 0.350 0.382 -1.373
C -0.809 -0.423 -1.377
C -0.940 -1.192 -0.085
C -0.558 -0.593 1.208
N 0.339 -1.548 0.531
Si 0.596 -3.124 1.193
H 1.002 -0.127 -0.870
H -1.670 0.230 -1.517
H -0.780 -1.132 -2.211
H -1.729 -1.939 -0.073
H -0.209 0.429 1.241
H -1.080 -0.940 2.093
H 0.978 -4.034 0.098
H -0.641 -3.631 1.837
H 1.670 -3.050 2.197
C 0.707 3.566 -0.949
C 0.333 3.232 0.419
N 0.035 2.956 1.501
H 0.076 4.370 -1.318
H 1.744 3.888 -0.978
H 0.586 2.680 -1.567

18
CC(=O)/C=N/O and C1CO1, interaction energy -7.7 kcal/mol
C 0.491 -2.103 -2.861
C -0.834 -1.395 -2.822
O -1.671 -1.516 -3.695
C -1.134 -0.518 -1.666
N -0.261 -0.397 -0.740
O -0.692 0.444 0.259
H 0.559 -2.671 -3.783
H 0.583 -2.764 -2.001
H 1.304 -1.382 -2.794
H -2.092 -0.007 -1.638
H 0.041 0.443 0.902
C 0.112 1.249 3.380
C 0.899 2.230 2.640
O 1.021 0.830 2.349
H 0.414 0.965 4.377
H -0.934 1.119 3.135
H 0.421 2.810 1.862
H 1.776 2.664 3.098